## Calculated electron affinities of radicals (isolated molecules, 298.15 K, ±0.02 eV)

{"radical": "COC(=O)c1nccc([N]C(C)=O)n1", "anion": "COC(=O)c1nccc([N-]C(C)=O)n1", "electron_affinity_ev": 3.520}
{"radical": "[CH2]C(=O)Nc1ccnc(C(=O)OC)n1", "anion": "[CH2-]C(=O)Nc1ccnc(C(=O)OC)n1", "electron_affinity_ev": 2.464}
{"radical": "COc1ccnc(C[O])n1", "anion": "COc1ccnc(C[O-])n1", "electron_affinity_ev": 2.057}
{"radical": "COc1ccnc([N]C(C)=O)n1", "anion": "COc1ccnc([N-]C(C)=O)n1", "electron_affinity_ev": 2.952}
{"radical": "[CH2]C(=O)Nc1nccc(OC)n1", "anion": "[CH2-]C(=O)Nc1nccc(OC)n1", "electron_affinity_ev": 2.037}
{"radical": "COc1ccnc([O])n1", "anion": "COc1ccnc([O-])n1", "electron_affinity_ev": 3.192}